# Computed bond lengths and angles (isolated molecules, atoms numbered as in the SMILES, hydrogens last)

## CCc1cc(C(=O)O)[nH]n1

bond: length (Å)
- C1-C2: 1.527
- C2-C3: 1.493
- C3:C4: 1.408
- C4:C5: 1.380
- C5-C6: 1.460
- C6=O7: 1.207
- C6-O8: 1.343
- C5:N9: 1.351
- N9:N10: 1.334
- N10:C3: 1.338

angle: value (degrees)
- C1-C2-C3: 112.0
- C2-C3-C4: 128.7
- C2-C3-N10: 120.4
- C4-C3-N10: 110.9
- C3-C4-C5: 104.7
- C4-C5-C6: 134.0
- C4-C5-N9: 106.5
- C6-C5-N9: 119.6
- C5-C6-O7: 123.8
- C5-C6-O8: 112.6
- O7-C6-O8: 123.6
- C5-N9-N10: 112.8
- N9-N10-C3: 105.2

## CC(C)c1nc(C=O)cs1

bond: length (Å)
- C1-C2: 1.527
- C2-C3: 1.527
- C2-C4: 1.501
- C4:N5: 1.300
- N5:C6: 1.374
- C6-C7: 1.473
- C7=O8: 1.210
- C6:C9: 1.367
- C9:S10: 1.702
- S10:C4: 1.734

angle: value (degrees)
- C1-C2-C3: 111.1
- C1-C2-C4: 110.0
- C3-C2-C4: 110.0
- C2-C4-N5: 124.3
- C2-C4-S10: 121.8
- N5-C4-S10: 114.0
- C4-N5-C6: 110.8
- N5-C6-C7: 119.2
- N5-C6-C9: 115.8
- C7-C6-C9: 124.9
- C6-C7-O8: 123.6
- C6-C9-S10: 109.3
- C9-S10-C4: 90.1

## CN[C@@H]1C[C@@H](C(=O)N[C@@H]2CNCO2)c2ccsc2[C@@H]1O

bond: length (Å)
- C1-N2: 1.458
- N2-C3: 1.457
- C3-C4: 1.522
- C4-C5: 1.530
- C5-C6: 1.532
- C6=O7: 1.224
- C6-N8: 1.349
- N8-C9: 1.453
- C9-C10: 1.549
- C10-N11: 1.465
- N11-C12: 1.434
- C12-O13: 1.439
- C5-C14: 1.501
- C14:C15: 1.427
- C15:C16: 1.366
- C16:S17: 1.711
- S17:C18: 1.715
- C18-C19: 1.495
- C19-O20: 1.416
- C19-C3: 1.539
- O13-C9: 1.407
- C18:C14: 1.370

angle: value (degrees)
- C1-N2-C3: 113.6
- N2-C3-C4: 110.0
- N2-C3-C19: 108.0
- C4-C3-C19: 110.4
- C3-C4-C5: 110.4
- C4-C5-C6: 108.9
- C4-C5-C14: 110.1
- C6-C5-C14: 114.5
- C5-C6-O7: 121.0
- C5-C6-N8: 117.5
- O7-C6-N8: 121.5
- C6-N8-C9: 120.1
- N8-C9-C10: 112.3
- N8-C9-O13: 108.3

## CN[C@@H]1C[C@@H](C(=O)N[C@H]2CNCO2)c2ccsc2[C@H]1O

bond: length (Å)
- C1-N2: 1.457
- N2-C3: 1.460
- C3-C4: 1.524
- C4-C5: 1.527
- C5-C6: 1.522
- C6=O7: 1.219
- C6-N8: 1.362
- N8-C9: 1.448
- C9-C10: 1.542
- C10-N11: 1.457
- N11-C12: 1.433
- C12-O13: 1.447
- C5-C14: 1.510
- C14:C15: 1.427
- C15:C16: 1.364
- C16:S17: 1.712
- S17:C18: 1.718
- C18-C19: 1.497
- C19-O20: 1.424
- C19-C3: 1.538
- O13-C9: 1.415
- C18:C14: 1.371

angle: value (degrees)
- C1-N2-C3: 113.6
- N2-C3-C4: 110.6
- N2-C3-C19: 113.0
- C4-C3-C19: 110.0
- C3-C4-C5: 111.8
- C4-C5-C6: 110.8
- C4-C5-C14: 111.1
- C6-C5-C14: 108.1
- C5-C6-O7: 121.7
- C5-C6-N8: 114.7
- O7-C6-N8: 123.6
- C6-N8-C9: 124.7
- N8-C9-C10: 115.8
- N8-C9-O13: 110.3

## CN[C@@H]1C[C@H](C(=O)N[C@@H]2CNCO2)c2ccsc2[C@@H]1O

bond: length (Å)
- C1-N2: 1.458
- N2-C3: 1.458
- C3-C4: 1.521
- C4-C5: 1.534
- C5-C6: 1.525
- C6=O7: 1.216
- C6-N8: 1.367
- N8-C9: 1.434
- C9-C10: 1.547
- C10-N11: 1.461
- N11-C12: 1.441
- C12-O13: 1.428
- C5-C14: 1.504
- C14:C15: 1.428
- C15:C16: 1.365
- C16:S17: 1.713
- S17:C18: 1.716
- C18-C19: 1.493
- C19-O20: 1.417
- C19-C3: 1.537
- O13-C9: 1.424
- C18:C14: 1.369

angle: value (degrees)
- C1-N2-C3: 113.9
- N2-C3-C4: 109.6
- N2-C3-C19: 107.9
- C4-C3-C19: 110.0
- C3-C4-C5: 111.9
- C4-C5-C6: 108.9
- C4-C5-C14: 110.9
- C6-C5-C14: 113.1
- C5-C6-O7: 121.9
- C5-C6-N8: 114.6
- O7-C6-N8: 123.4
- C6-N8-C9: 121.9
- N8-C9-C10: 111.2
- N8-C9-O13: 112.4